Tautomers (calculated, gas phase, 298.15 K, ±1.7 kJ/mol):

{"tautomer_a": "O=C(O)COC(=S)CS", "tautomer_b": "OC(O)=COC(=S)CS", "delta_h_a_to_b_kj_per_mol": 103, "delta_g_a_to_b_kj_per_mol": 102}
{"tautomer_a": "O=C(O)COC(=S)CS", "tautomer_b": "OC(O)=COC(S)C=S", "delta_h_a_to_b_kj_per_mol": 169, "delta_g_a_to_b_kj_per_mol": 166}
{"tautomer_a": "O=C(O)COC(=S)CS", "tautomer_b": "O=C(O)COC(S)=CS", "delta_h_a_to_b_kj_per_mol": 57, "delta_g_a_to_b_kj_per_mol": 54}
{"tautomer_a": "O=C(O)COC(=S)CS", "tautomer_b": "O=C(O)COC(S)C=S", "delta_h_a_to_b_kj_per_mol": 72, "delta_g_a_to_b_kj_per_mol": 71}
{"tautomer_a": "OCC(=S)OCBr", "tautomer_b": "O=CC(S)OCBr", "delta_h_a_to_b_kj_per_mol": 17, "delta_g_a_to_b_kj_per_mol": 16}
{"tautomer_a": "OCC(=S)OCBr", "tautomer_b": "OC=C(S)OCBr", "delta_h_a_to_b_kj_per_mol": 47, "delta_g_a_to_b_kj_per_mol": 49}